Computed positions (Å) and forces (meV/Å, ±9), a distorted molecule. Atoms in the order of the SMILES, hydrogens last

C#CC[C@@H](N)Br:

Energy above the relaxed shape: 1186 meV

atom x y z Fx Fy Fz
C1 2.110 -1.253 0.089 2773 -3587 1454
C2 1.408 -0.389 -0.233 -5056 6072 -2686
C3 0.428 0.800 -0.722 -2441 -9981 1444
C4 -0.917 0.641 0.060 1876 869 -379
N5 -1.493 -0.620 -0.059 -1486 455 865
Br6 -0.536 1.225 2.025 -126 -195 -655
H7 2.707 -2.036 0.439 449 -470 153
H8 0.290 0.649 -1.755 -419 -101 -1198
H9 0.927 1.562 -0.533 3821 7250 1736
H10 -1.542 1.437 -0.268 -816 369 24
H11 -0.864 -1.311 0.297 363 -566 98
H12 -2.369 -0.650 0.510 1060 -116 -857

Bond to hydrogen, length, relaxed length, force on H away from its neighbour:
C1–H7 1.045 1.061 660
C3–H8 1.053 1.091 1245
C3–H9 0.930 1.087 8341
C4–H10 1.064 1.083 748
N5–H11 1.000 1.011 654
N5–H12 1.045 1.010 -1352